Acidities, computed (isolated molecules, 298.15 K, machine-learned potential, ±0.5 kcal/mol)

**CC(=O)Oc1ccc(C(=O)O)[nH]1**

ion formed	atom	deprotonation enthalpy (kcal/mol)
CC(=O)Oc1ccc(C(=O)[O-])[nH]1	O	337.9
CC(=O)Oc1ccc(C(=O)O)[n-]1	N	340.0
[CH2-]C(=O)Oc1ccc(C(=O)O)[nH]1	C	350.4

**CC(=O)Oc1ccc(CN)[nH]1**

ion formed	atom	deprotonation enthalpy (kcal/mol)
CC(=O)Oc1ccc(CN)[n-]1	N	342.5
[CH2-]C(=O)Oc1ccc(CN)[nH]1	C	356.7

**CC(=O)Oc1ccc(N)[nH]1**

ion formed	atom	deprotonation enthalpy (kcal/mol)
CC(=O)Oc1ccc(N)[n-]1	N	344.4
[CH2-]C(=O)Oc1ccc(N)[nH]1	C	359.7
CC(=O)Oc1ccc([NH-])[nH]1	N	364.1